**Tautomers (computed, isolated molecules, 298.15 K, ±0.2 to 0.7 kcal/mol)**

tautomer A: tautomer B; ΔH (A to B) (kcal/mol); ΔG (A to B) (kcal/mol); B at equilibrium (%)
CC(O)=C(C)CC(C)(C)C: CC(=O)C(C)CC(C)(C)C; -10.1; -10.4; >99
C=C(O)C(C)CC(C)(C)C: CC(=O)C(C)CC(C)(C)C; -12.1; -12.8; >99
NCCC(O)=Nc1cccc(N)c1: NCCC(=O)Nc1cccc(N)c1; -13.1; -13.1; >99
NCC=C(O)Nc1cccc(N)c1: NCCC(=O)Nc1cccc(N)c1; -21.3; -21.4; >99
CC(Cl)=CO: CC(Cl)C=O; -4.2; -4.7; >99
CS(=O)(=O)C=C(O)c1cccc(C(F)(F)F)c1: CS(=O)(=O)CC(=O)c1cccc(C(F)(F)F)c1; -3.5; -3.7; >99